## Conformers, calculated (isolated molecules, atoms numbered as in the SMILES, hydrogens last, ±0.4 kJ/mol)

### Cc1cccc(O[C@@H]2CCSCS2)n1

| conformer | shape | ΔE (kJ/mol) |
| --- | --- | --- |
| 1 | C5-C6-O7-C8 -170°; C6-O7-C8-C9 -160°; O7 on C8 axial | 0.00 |
| 2 | C5-C6-O7-C8 -179°; C6-O7-C8-C9 -84°; O7 on C8 axial | 6.53 |
| 3 | C5-C6-O7-C8 -172°; C6-O7-C8-C9 -154°; O7 on C8 equatorial | 10.70 |
| 4 | C5-C6-O7-C8 -178°; C6-O7-C8-C9 -88°; O7 on C8 equatorial | 11.90 |
| 5 | C5-C6-O7-C8 -178°; C6-O7-C8-C9 -83° | 21.25 |

### Cc1cccc(OCc2ccnc3nccnc23)c1

| conformer | shape | ΔE (kJ/mol) |
| --- | --- | --- |
| 1 | C5-C6-O7-C8 180°; C6-O7-C8-C9 78°; O7-C8-C9-C10 11° | 0.00 |
| 2 | C5-C6-O7-C8 1°; C6-O7-C8-C9 -180°; O7-C8-C9-C10 0° | 0.01 |
| 3 | C5-C6-O7-C8 0°; C6-O7-C8-C9 77°; O7-C8-C9-C10 10° | 0.16 |
| 4 | C5-C6-O7-C8 179°; C6-O7-C8-C9 -180°; O7-C8-C9-C10 1° | 0.26 |
| 5 | C5-C6-O7-C8 -5°; C6-O7-C8-C9 79°; O7-C8-C9-C10 10° | 0.26 |

### Cc1cccc(OP(C)C)c1

| conformer | shape | ΔE (kJ/mol) |
| --- | --- | --- |
| 1 | C5-C6-O7-P8 -167°; C6-O7-P8-C9 167° | 0.00 |
| 2 | C5-C6-O7-P8 -13°; C6-O7-P8-C9 93° | 0.03 |
| 3 | C5-C6-O7-P8 90°; C6-O7-P8-C9 -51° | 3.33 |

### Cc1cccc(Oc2nc(CCO)cc3cccc(F)c23)c1N

| conformer | shape | ΔE (kJ/mol) |
| --- | --- | --- |
| 1 | C5-C6-O7-C8 -108°; C6-O7-C8-N9 0°; N9-C10-C11-C12 -30°; C10-C11-C12-O13 -58°; C11-C12-O13-H34 82° | 0.00 |
| 2 | C5-C6-O7-C8 101°; C6-O7-C8-N9 9°; N9-C10-C11-C12 52°; C10-C11-C12-O13 -73°; C11-C12-O13-H34 43°; hydrogen bond O13-H···N9 2.03 Å | 3.33 |
| 3 | C5-C6-O7-C8 -87°; C6-O7-C8-N9 7°; N9-C10-C11-C12 49°; C10-C11-C12-O13 -74°; C11-C12-O13-H34 50°; hydrogen bond O13-H···N9 2.08 Å | 6.20 |
| 4 | C5-C6-O7-C8 101°; C6-O7-C8-N9 14°; N9-C10-C11-C12 -37°; C10-C11-C12-O13 72°; C11-C12-O13-H34 -60°; hydrogen bond O13-H···N9 2.07 Å | 6.65 |
| 5 | C5-C6-O7-C8 96°; C6-O7-C8-N9 -2°; N9-C10-C11-C12 61°; C10-C11-C12-O13 180°; C11-C12-O13-H34 175° | 20.05 |